# Reaction thermochemistry (calculated, isolated molecules, 298.15 K, machine-learned potential, ±0.7 kcal/mol)

reaction: reaction enthalpy (kcal/mol)
NCC=NOC(=O)CC(=O)O + CO → COC(=O)CC(=O)ON=CCN + O: -6.0
NCC=NOC(=O)CC(=O)O + ClCl → NCC=NOC(=O)C(Cl)C(=O)O + Cl: -21.9
NCC=NOC(=O)CC(=O)O + ClCl → NC(Cl)C=NOC(=O)CC(=O)O + Cl: -33.0
NCC=NOC(=O)CC(=O)O + CN → CNC(=O)CC(=O)ON=CCN + O: -9.3
NCC=NOC(=O)CC(=O)O + C → CC(=O)O + CC(=O)ON=CCN: -1.0
NCC=NOC(=O)CC(=O)O + C → CCC(=O)ON=CCN + O=CO: 6.2
NCC=NOC(=O)CC(=O)O → CC(=O)ON=CCN + O=C=O: -10.1
NCC=NOC(=O)CC(=O)O + [H][H] → NCCNOC(=O)CC(=O)O: -18.8
N#CN1CC(Br)c2c1cnnc2S → N#Cn1ccc2c(S)nncc21 + Br: 1.5
N#CN1CC(Br)c2c1cnnc2S + O → NC(=O)N1CC(Br)c2c1cnnc2S: -33.4
N#CN1CC(Br)c2c1cnnc2S + ClCl → N#CN1CC(Br)c2c(S)nnc(Cl)c21 + Cl: -26.3
N#CN1CC(Br)c2c1cnnc2S + ClCl → N#CN1CC(Cl)(Br)c2c1cnnc2S + Cl: -23.4
N#CN1CC(Br)c2c1cnnc2S + N → N#CN1CC(N)c2c1cnnc2S + Br: 1.7
N#CN1CC(Br)c2c1cnnc2S + Cl → N#CN1CC(Cl)c2c1cnnc2S + Br: 2.6
N#CN1CC(Br)c2c1cnnc2S + ClCl → N#CN1c2cnnc(S)c2C(Br)C1Cl + Cl: -28.6
N#CN1CC(Br)c2c1cnnc2S + O[N+](=O)[O-] → N#CN1CC(Br)c2c(S)nnc([N+](=O)[O-])c21 + O: -20.2
CN=CC=CCF + Cl → CN=CCC(Cl)CF: -12.8
CN=CC=CCF + [H][H] → CN=CCCCF: -26.6
CN=CC=CCF + C → CC=CC=NC + CF: 3.6
CN=CC=CCF + Br → CN=CC(Br)CCF: -15.2
CN=CC=CCF + C → C=CCF + CC=NC: 7.2
CN=CC=CCF + Cl → CN=CC(Cl)CCF: -12.8
CN=CC=CCF + ClCl → FCC=CC=NCCl + Cl: -27.8
CN=CC=CCF + O → CN=CCC(O)CF: -11.4
CC(C)C1COC(=O)C1Cl + ClCl → CC(C)(Cl)C1COC(=O)C1Cl + Cl: -31.6
CC(C)C1COC(=O)C1Cl + C → CC1COC(=O)C1Cl + CCC: 4.7
CC(C)C1COC(=O)C1Cl + O → CC(C)C1COC(=O)C1O + Cl: 1.3
CC(C)C1COC(=O)C1Cl → CC(C)C1=CC(=O)OC1 + Cl: 5.4
CC(C)C1COC(=O)C1Cl + ClCl → CC(C)C1C(Cl)OC(=O)C1Cl + Cl: -29.5
c1cc(C2COOC2)ccn1 + ClCl → ClC1(c2ccncc2)COOC1 + Cl: -27.4
c1cc(C2COOC2)ccn1 + ClCl → Clc1cc(C2COOC2)ccn1 + Cl: -30.8
c1cc(C2COOC2)ccn1 + ClCl → ClC1OOCC1c1ccncc1 + Cl: -31.3
c1cc(C2COOC2)ccn1 + O[N+](=O)[O-] → O=[N+]([O-])c1cnccc1C1COOC1 + O: -25.9
c1cc(C2COOC2)ccn1 + ClCl → Clc1cnccc1C1COOC1 + Cl: -28.3
c1cc(C2COOC2)ccn1 + O[N+](=O)[O-] → O=[N+]([O-])c1cc(C2COOC2)ccn1 + O: -28.5